# Vibrations, computed (isolated molecules, harmonic)

## CCC(C)(C)CC(=O)OC, C8H16O2

Harmonic vibrations (cm^-1): 33, 66, 98, 127, 165, 212, 229, 240, 248, 277, 303, 327, 333, 386, 437, 451, 480, 631, 730, 777, 807, 878, 904, 927, 956, 984, 1013, 1033, 1052, 1088, 1101, 1158, 1186, 1216, 1225, 1255, 1277, 1302, 1336, 1371, 1385, 1405, 1417, 1424, 1474, 1484, 1485, 1493, 1496, 1502, 1508, 1508, 1511, 1519, 1522, 1787, 3024, 3026, 3030, 3044, 3062, 3068, 3076, 3101, 3104, 3106, 3110, 3116, 3122, 3128, 3142, 3178
Zero-point energy: 145.8 kcal/mol
Entropy at 298.15 K (vibrations below 60 cm^-1 counted as 60): 448.9 J/(mol K)
Rotational constants (GHz): 2.082, 0.873, 0.733

## CC(=O)N/C=C(\C)Br, C5H8BrNO

Harmonic vibrations (cm^-1): 31, 46, 84, 107, 126, 246, 280, 285, 333, 418, 467, 485, 610, 628, 703, 911, 970, 975, 1017, 1057, 1061, 1120, 1211, 1259, 1339, 1407, 1428, 1474, 1476, 1496, 1500, 1519, 1733, 1770, 3038, 3057, 3112, 3116, 3135, 3161, 3237, 3666
Zero-point energy: 78.8 kcal/mol
Entropy at 298.15 K (vibrations below 60 cm^-1 counted as 60): 423.3 J/(mol K)
Rotational constants (GHz): 3.657, 0.516, 0.454

## C=CCNC(=O)c1cccc(C(C)C)c1, C13H17NO

Harmonic vibrations (cm^-1): 20, 35, 40, 58, 93, 116, 125, 171, 214, 234, 258, 279, 308, 322, 340, 361, 420, 445, 466, 497, 510, 567, 594, 657, 688, 714, 752, 777, 821, 852, 917, 927, 934, 937, 943, 947, 975, 995, 997, 1016, 1027, 1060, 1092, 1112, 1142, 1153, 1173, 1187, 1190, 1238, 1281, 1296, 1311, 1320, 1345, 1352, 1376, 1385, 1403, 1422, 1460, 1468, 1478, 1493, 1498, 1510, 1511, 1524, 1550, 1632, 1655, 1694, 1730, 3033, 3033, 3035, 3065, 3108, 3113, 3116, 3118, 3123, 3142, 3166, 3171, 3182, 3192, 3201, 3236, 3639
Zero-point energy: 171.6 kcal/mol
Entropy at 298.15 K (vibrations below 60 cm^-1 counted as 60): 523.8 J/(mol K)
Rotational constants (GHz): 1.162, 0.273, 0.249